Conformers, calculated (gas phase, atoms numbered as in the SMILES, hydrogens last, from a machine-learned potential, ±0.1 kcal/mol):

ClC/N=C\Cc1ccccc1

{"conformer": "1", "shape": "Cl1-C2-N3-C4 79°; N3-C4-C5-C6 -132°; C4-C5-C6-C7 76°", "relative_energy_kcal_per_mol": 0.00}
{"conformer": "2", "shape": "Cl1-C2-N3-C4 80°; N3-C4-C5-C6 -133°; C4-C5-C6-C7 87°", "relative_energy_kcal_per_mol": 0.05}
{"conformer": "3", "shape": "Cl1-C2-N3-C4 68°; N3-C4-C5-C6 144°; C4-C5-C6-C7 98°", "relative_energy_kcal_per_mol": 0.17}

F/C=C/C=N/c1cccs1

{"conformer": "1", "shape": "C2-C3-C4-N5 180°; C4-N5-C6-C7 179°", "relative_energy_kcal_per_mol": 0.00}
{"conformer": "2", "shape": "C2-C3-C4-N5 -4°; C4-N5-C6-C7 94°", "relative_energy_kcal_per_mol": 6.19}